Calculated isomers (isolated molecules, 298.15 K, machine-learned potential, ±0.2 kcal/mol):

C10H11NO:

isomer: ΔH relative to the lowest isomer listed (kcal/mol)
C/N=C(/C=O)Cc1ccccc1: 0.0
C/N=C(\C=O)Cc1ccccc1: 4.6

C7H11FOS:

CS[C@@H]1CC[C@H](CF)C1=O: 0.0
CS[C@@H]1CC[C@@H](CF)C1=O: 0.1